Computed reaction energies (isolated molecules, 298.15 K, machine-learned potential, ±0.03 eV)

{"reaction": "NNc1cnncc1Br + O[N+](=O)[O-] ⇌ NNc1c(Br)cnnc1[N+](=O)[O-] + O", "type": "nitration of the aromatic ring with nitric acid", "delta_h_ev": -0.961}
{"reaction": "NNc1cnncc1Br + ClCl ⇌ NNc1c(Br)cnnc1Cl + Cl", "type": "chlorination of the aromatic ring", "delta_h_ev": -1.118}
{"reaction": "NNc1cnncn1 + ClCl ⇌ NNc1ncnnc1Cl + Cl", "type": "chlorination of the aromatic ring", "delta_h_ev": -1.321}
{"reaction": "NNc1cnncn1 + ClCl ⇌ NNc1cnnc(Cl)n1 + Cl", "type": "chlorination of the aromatic ring", "delta_h_ev": -1.268}
{"reaction": "NNc1cnns1 + O[N+](=O)[O-] ⇌ NNc1snnc1[N+](=O)[O-] + O", "type": "nitration of the aromatic ring with nitric acid", "delta_h_ev": -1.318}
{"reaction": "NNc1cnns1 + ClCl ⇌ NNc1snnc1Cl + Cl", "type": "chlorination of the aromatic ring", "delta_h_ev": -1.206}
{"reaction": "NNc1cnsc1CO ⇌ NNc1cnsc1C=O + [H][H]", "type": "loss of hydrogen from the alcohol", "delta_h_ev": 0.498}
{"reaction": "NNc1cnsc1CO + O[N+](=O)[O-] ⇌ NNc1c([N+](=O)[O-])nsc1CO + O", "type": "nitration of the aromatic ring with nitric acid", "delta_h_ev": -1.231}